Conformers, computed (gas phase, atoms numbered as in the SMILES, hydrogens last, machine-learned potential, ±0.1 kcal/mol)

**COC(=O)[C@@H]1CC[C@H](Br)[C@@H](SC)C1**

conformer	shape	energy above the lowest (kcal/mol)
1	C1-O2-C3-O4 -1°; O2-C3-C5-C6 -73°; C8-C10-S11-C12 -78°; C3 on C5 equatorial; Br9 on C8 axial; S11 on C10 axial	0.00
2	C1-O2-C3-O4 1°; O2-C3-C5-C6 -164°; C8-C10-S11-C12 -78°; C3 on C5 equatorial; Br9 on C8 axial; S11 on C10 axial	0.21
3	C1-O2-C3-O4 1°; O2-C3-C5-C6 -167°; C8-C10-S11-C12 -162°; C3 on C5 equatorial; Br9 on C8 axial; S11 on C10 axial	0.59
4	C1-O2-C3-O4 0°; O2-C3-C5-C6 69°; C8-C10-S11-C12 -78°; C3 on C5 equatorial; Br9 on C8 axial; S11 on C10 axial	0.85
5	C1-O2-C3-O4 0°; O2-C3-C5-C6 130°; C8-C10-S11-C12 -80°; C3 on C5 equatorial; Br9 on C8 axial; S11 on C10 axial	0.92

**COC(=O)[C@@H]1CC[C@H](C(C)=O)[C@@H](CN)C1**

conformer	shape	energy above the lowest (kcal/mol)
1	C1-O2-C3-O4 0°; O2-C3-C5-C6 164°; C7-C8-C9-C10 99°; C8-C12-C13-N14 -49°; C12-C13-N14-H31 -62°; C3 on C5 axial; C9 on C8 equatorial; C13 on C12 equatorial	0.00
2	C1-O2-C3-O4 0°; O2-C3-C5-C6 178°; C7-C8-C9-C10 -43°; C8-C12-C13-N14 54°; C12-C13-N14-H31 -81°; C3 on C5 axial; C9 on C8 equatorial; C13 on C12 equatorial	0.35
3	C1-O2-C3-O4 0°; O2-C3-C5-C6 -179°; C7-C8-C9-C10 -75°; C8-C12-C13-N14 -173°; C12-C13-N14-H31 70°; C3 on C5 axial; C9 on C8 equatorial; C13 on C12 equatorial	2.01
4	C1-O2-C3-O4 0°; O2-C3-C5-C6 63°; C7-C8-C9-C10 93°; C8-C12-C13-N14 -51°; C12-C13-N14-H31 179°	4.33
5	C1-O2-C3-O4 1°; O2-C3-C5-C6 -154°; C7-C8-C9-C10 87°; C8-C12-C13-N14 65°; C12-C13-N14-H31 74°	5.45

**COC(=O)[C@@H]1CC[C@@H](C(C)C)[C@@H]([N+](=O)[O-])C1**

conformer	shape	energy above the lowest (kcal/mol)
1	C1-O2-C3-O4 -1°; O2-C3-C5-C6 -78°; C7-C8-C9-C10 -177°; C8-C12-N13-O14 59°; C3 on C5 equatorial; C9 on C8 equatorial; N13 on C12 axial	0.00
2	C1-O2-C3-O4 0°; O2-C3-C5-C6 -172°; C7-C8-C9-C10 -176°; C8-C12-N13-O14 62°; C3 on C5 equatorial; C9 on C8 equatorial; N13 on C12 axial	0.58
3	C1-O2-C3-O4 0°; O2-C3-C5-C6 96°; C7-C8-C9-C10 -177°; C8-C12-N13-O14 -125°; C3 on C5 equatorial; C9 on C8 equatorial; N13 on C12 axial	1.36
4	C1-O2-C3-O4 1°; O2-C3-C5-C6 -142°; C7-C8-C9-C10 -175°; C8-C12-N13-O14 -115°; C3 on C5 equatorial; C9 on C8 equatorial; N13 on C12 axial	1.75
5	C1-O2-C3-O4 0°; O2-C3-C5-C6 63°; C7-C8-C9-C10 -81°; C8-C12-N13-O14 76°; C3 on C5 equatorial; C9 on C8 equatorial; N13 on C12 axial	2.60